Computed forces (±0.009 eV/Å), one bond to hydrogen stretched or pressed. Atoms in the order of the SMILES, hydrogens last

molecule	bond	relaxed length (Å)	length (Å)	force on H, away from its neighbour (eV/Å)	energy above the relaxed shape (eV)
OC/C(=C/OC(F)(F)F)C1CC1	C4–H16	1.080	0.993	3.990	0.160
C=CC(C=C)OC/C=C\N	N10–H22	1.004	0.923	4.853	0.179
C=C(C)C[C@](O)(C#N)COC	O6–H19	0.966	1.157	-4.890	0.591